Relaxed molecules: calculated positions (bohr); atoms in the order of the SMILES, hydrogens last

**C[S@](=O)/C=C(/O)C[C@H]1CO1**

20
C[S@](=O)/C=C(/O)C[C@H]1CO1
C -4.784 -0.789 -4.318
S -2.066 -2.469 -3.154
O -2.848 -3.592 -0.704
C -0.126 0.201 -2.686
C 0.607 1.251 -0.500
O 2.195 3.264 -0.629
C -0.213 0.489 2.104
C 1.938 -0.015 3.898
C 4.472 -0.709 3.068
O 3.955 1.822 3.939
H -6.200 -2.198 -4.800
H -4.249 0.289 -5.985
H -5.458 0.448 -2.823
H 0.630 0.946 -4.438
H 2.989 3.456 1.016
H -1.351 2.028 2.887
H -1.405 -1.183 1.982
H 1.364 -0.600 5.774
H 5.685 -1.789 4.306
H 4.859 -0.852 1.063

**CS[C@H](CC1CC1)N=O**

20
CS[C@H](CC1CC1)N=O
C -1.838 3.604 5.330
S 1.054 2.703 3.784
C -0.216 1.233 0.991
C 1.872 -0.050 -0.496
C 0.862 -1.299 -2.843
C -0.308 -3.876 -2.625
C 2.214 -3.554 -3.900
N -1.212 3.389 -0.517
O -3.479 3.636 -0.340
H -2.928 4.894 4.159
H -2.965 1.949 5.790
H -1.289 4.565 7.063
H -1.769 -0.037 1.472
H 2.768 -1.459 0.715
H 3.302 1.358 -0.976
H 0.015 -0.035 -4.207
H -1.923 -4.308 -3.791
H -0.323 -4.745 -0.776
H 2.293 -3.764 -5.926
H 3.870 -4.207 -2.902